**Computed conformers (isolated molecules, atoms numbered as in the SMILES, hydrogens last, machine-learned potential, ±0.004 eV)**

CO[C@@](O)(CC=O)Oc1ccccc1:

| conformer | shape | energy above the lowest (eV) |
| --- | --- | --- |
| 1 | C1-O2-C3-O4 57°; O2-C3-O4-H18 178°; O2-C3-C5-C6 -176°; C3-C5-C6-O7 16°; O2-C3-O8-C9 -74°; hydrogen bond O4-H···O7 2.02 Å | 0.000 |
| 2 | C1-O2-C3-O4 59°; O2-C3-O4-H18 66°; O2-C3-C5-C6 -69°; C3-C5-C6-O7 -18°; O2-C3-O8-C9 -67°; hydrogen bond O4-H···O7 1.93 Å | 0.049 |
| 3 | C1-O2-C3-O4 178°; O2-C3-O4-H18 -43°; O2-C3-C5-C6 -46°; C3-C5-C6-O7 126°; O2-C3-O8-C9 74° | 0.093 |
| 4 | C1-O2-C3-O4 -43°; O2-C3-O4-H18 170°; O2-C3-C5-C6 -176°; C3-C5-C6-O7 26°; O2-C3-O8-C9 65°; hydrogen bond O4-H···O7 1.90 Å | 0.106 |
| 5 | C1-O2-C3-O4 173°; O2-C3-O4-H18 -48°; O2-C3-C5-C6 180°; C3-C5-C6-O7 -143°; O2-C3-O8-C9 74° | 0.125 |

CO[C@@H](Oc1nc(O)[nH]c1S)[C@H](O)c1nnon1:

| conformer | shape | energy above the lowest (eV) |
| --- | --- | --- |
| 1 | C1-O2-C3-O4 75°; O2-C3-O4-C5 70°; C3-O4-C5-N6 81°; N6-C7-O8-H23 0°; N9-C10-S11-H25 88°; hydrogen bond O13-H···N6 2.00 Å | 0.000 |
| 2 | C1-O2-C3-O4 70°; O2-C3-O4-C5 -138°; C3-O4-C5-N6 -54°; N6-C7-O8-H23 -1°; N9-C10-S11-H25 -93°; hydrogen bond O13-H···N6 1.90 Å | 0.029 |
| 3 | C1-O2-C3-O4 70°; O2-C3-O4-C5 -168°; C3-O4-C5-N6 13°; N6-C7-O8-H23 0°; N9-C10-S11-H25 89° | 0.119 |
| 4 | C1-O2-C3-O4 66°; O2-C3-O4-C5 173°; C3-O4-C5-N6 -104°; N6-C7-O8-H23 4°; N9-C10-S11-H25 86°; hydrogen bond O13-H···N6 2.07 Å | 0.123 |
| 5 | C1-O2-C3-O4 120°; O2-C3-O4-C5 -75°; C3-O4-C5-N6 -19°; N6-C7-O8-H23 -2°; N9-C10-S11-H25 91° | 0.146 |